Bond strengths of CCCC(=O)NCOC, calculated (gas phase, 298.15 K, ±0.02 eV):

bond: radicals formed, bond dissociation enthalpy (eV)
- C-C: [CH3] + [CH2]CC(=O)NCOC, 3.906
- C-C: [CH2]C + [CH2]C(=O)NCOC, 3.719
- C-C: [CH2]CC + COCN[C]=O, 3.811
- C-N: CCC[C]=O + COC[NH], 4.211
- C-N: CCCC([NH])=O + [CH2]OC, 4.172
- C-O: [CH2]NC(=O)CCC + C[O], 3.586
- C-O: CCCC(=O)NC[O] + [CH3], 3.663
- C-H: [CH2]CCC(=O)NCOC + [H], 4.412
- C-H: C[CH]CC(=O)NCOC + [H], 4.309
- C-H: CC[CH]C(=O)NCOC + [H], 4.094
- N-H: CCCC(=O)[N]COC + [H], 4.714
- C-H: CCCC(=O)N[CH]OC + [H], 4.106
- C-H: [CH2]OCNC(=O)CCC + [H], 4.197